Calculated geometry (isolated molecules, Å, at the energy minimum)

26
C10H12N2O2
O 0.386 0.084 0.056
C -0.852 -1.932 1.679
N 1.803 -3.240 -0.035
H -1.002 1.268 -1.966
H 1.187 4.937 -1.713
C 1.006 3.931 -1.362
H -1.750 -3.549 0.244
C 0.016 3.154 -1.942
C 0.777 -2.710 0.031
C 0.542 1.339 -0.460
H 2.547 3.995 0.137
C -0.590 -0.738 -0.538
N -1.047 -3.275 2.219
H -1.593 -0.319 -0.421
C -0.226 1.854 -1.498
H -0.581 3.552 -2.750
C -0.559 -2.075 0.182
O -1.544 -2.873 -0.420
H -1.564 -3.248 3.085
C 1.769 3.401 -0.322
H 2.127 1.682 0.930
H -0.157 -3.717 2.410
H -0.390 -0.894 -1.600
C 1.542 2.112 0.129
H -1.789 -1.383 1.767
H -0.060 -1.355 2.157
SMILES: N#C[C@@](O)(CN)COc1ccccc1

22
C5H11NO4S
O -1.097 0.771 1.824
H 2.706 -0.321 -0.449
S 1.161 0.759 -1.870
H 1.849 -1.415 -1.565
H -2.778 -0.380 2.235
C 0.877 2.057 -0.716
H -2.259 -2.106 0.521
O 2.230 1.129 -2.746
O -0.107 0.362 -2.427
C 0.800 -0.947 0.282
H 0.499 2.891 -1.303
N -0.459 -1.265 -0.078
O 1.200 -0.939 1.439
C 1.737 -0.592 -0.859
H 1.822 2.321 -0.249
H -2.645 0.317 0.617
H -0.370 0.284 2.229
C -1.478 -1.469 0.933
H -0.736 -1.037 -1.023
C -2.083 -0.161 1.419
H 0.142 1.738 0.023
H -1.011 -1.996 1.763
SMILES: CS(=O)(=O)CC(=O)NCCO

45
C17H21ClO3S3
H 1.752 -0.971 -0.886
C -3.545 -0.320 -1.979
C 0.956 -1.005 -0.139
H 4.816 2.680 0.036
H -1.832 -0.196 0.148
H -3.849 -2.523 2.315
S -4.508 -1.340 0.320
O 1.031 -2.058 2.030
C 0.307 1.388 -0.565
H -0.857 -0.073 -2.831
H 3.221 1.864 -1.920
S -0.215 2.973 0.163
H -0.588 1.044 -1.075
H -2.072 -3.156 0.830
C 2.127 0.862 1.022
H -3.349 0.294 -4.000
C 1.280 -2.102 0.849
H -1.267 -1.948 1.835
C 0.788 0.388 0.486
C 4.607 1.750 1.957
H 0.745 3.052 1.094
H 0.073 0.332 1.307
H 1.726 -3.003 0.397
C -2.073 -2.107 1.124
H -3.332 -0.829 2.347
O 1.279 1.486 -1.580
Cl -3.202 -3.013 -1.768
O -1.545 0.520 -3.148
H 1.901 -0.027 2.958
S -0.437 -1.685 -1.123
C 4.186 2.074 0.676
H -3.503 0.649 -1.476
H 4.089 0.756 3.792
C -2.738 -0.234 -3.270
H -2.538 -1.231 -3.668
C -3.201 -1.393 -0.940
H 5.569 2.090 2.313
C 2.949 1.637 0.201
H -4.589 -0.492 -2.251
C 2.483 2.097 -1.155
C -3.416 -1.719 1.726
H 2.347 3.184 -1.133
C 3.778 0.998 2.785
C -1.900 -1.252 -0.127
C 2.546 0.560 2.320
SMILES: O=C[C@@H](S[C@@H]1CCS[C@@]1(Cl)CCO)[C@H]1c2ccccc2CO[C@@H]1S

45
C17H21ClO3S3
H 1.515 2.041 3.719
H 2.422 4.457 -0.563
H 1.616 -4.084 -2.286
H -1.045 3.176 2.517
H -2.390 -0.119 1.176
C -1.872 -3.281 -0.852
H 0.598 3.462 4.254
H -3.801 -2.383 -1.022
C 3.145 2.460 -0.327
C -1.541 -4.591 -1.169
S -0.696 -1.448 2.054
H -3.736 -3.743 0.104
H -2.256 -5.385 -0.994
C 0.307 2.241 1.131
H -0.030 -5.898 -1.955
C -0.258 2.423 2.533
O 2.732 1.104 -0.360
C -3.186 -2.879 -0.262
O 1.057 0.647 -2.603
H 2.351 0.927 -1.231
H 3.834 2.668 -1.150
Cl -0.156 4.831 0.411
C -0.061 0.518 -2.153
C 0.313 -2.545 -1.560
C 0.914 2.886 3.389
C -1.428 -0.895 -0.596
C 0.636 -3.860 -1.891
H -0.673 1.488 2.906
C -1.991 -1.069 0.825
H -2.292 -0.602 -1.211
H 1.384 3.247 -1.293
H 1.035 1.431 1.125
H 3.690 2.591 0.606
S 1.947 3.947 2.316
C -0.288 -4.880 -1.703
H -0.156 -2.485 1.399
C 1.999 3.461 -0.414
S -0.981 1.815 -0.082
H -0.942 0.676 -2.799
C -0.950 -2.249 -1.059
H 1.056 -1.772 -1.695
C -0.377 0.201 -0.712
H 0.532 -0.055 -0.174
O -3.045 -2.003 0.859
C 1.067 3.530 0.792
SMILES: O=C[C@@H](S[C@@H]1CCS[C@@]1(Cl)CCO)[C@H]1c2ccccc2CO[C@H]1S

45
C17H21ClO3S3
C 3.289 0.462 2.971
H 3.687 0.102 3.910
S -3.152 -1.325 0.708
Cl -3.277 -2.709 -1.946
C -1.291 -3.182 -0.141
C 1.621 1.833 -0.748
C 0.773 0.739 -1.433
H -1.056 -1.147 -2.256
C 1.583 1.661 1.750
C -2.172 -2.043 -0.631
C -2.033 -4.384 0.443
O -2.378 -5.367 -0.512
H -0.659 -3.522 -0.964
C 3.955 0.191 1.779
O 1.238 -0.527 -3.405
H 0.005 1.190 -2.061
S -0.042 -0.359 -0.224
H -3.218 0.003 -2.123
H 1.467 3.853 -0.046
H -0.452 2.002 2.332
C -1.448 -0.855 -1.281
H 3.953 0.449 -0.347
H -4.163 0.728 -0.055
C 1.578 -0.199 -2.293
C 0.336 2.509 1.777
C -2.481 0.265 -1.364
H 1.604 1.423 3.882
S 0.029 3.735 -1.945
H 0.561 3.454 2.287
H -2.949 -4.952 -1.163
C 2.237 1.372 0.553
H -0.376 4.878 -1.382
H -2.034 1.220 -1.636
C -3.142 0.362 0.009
H -2.916 -4.049 0.999
H 2.418 2.117 -1.442
C 0.796 3.085 -0.445
H -1.376 -4.887 1.149
H 4.878 -0.372 1.786
H 2.480 -0.625 -1.821
H -2.565 1.001 0.673
C 3.430 0.648 0.579
H -0.640 -2.767 0.629
O -0.211 2.789 0.496
C 2.116 1.201 2.954
SMILES: O=C[C@@H](S[C@@H]1CCS[C@]1(Cl)CCO)[C@@H]1c2ccccc2CO[C@@H]1S

45
C17H21ClO3S3
C -2.353 -1.667 1.899
C -2.923 -2.715 0.954
H 2.988 3.528 -1.656
C 2.245 3.092 -0.980
O -4.382 -3.204 -0.915
H -4.913 -3.838 -0.431
C 2.720 1.730 -0.543
H 2.982 1.371 -3.320
C -1.714 -0.425 1.263
C 3.758 -0.771 0.126
H 0.066 -0.600 4.120
H -1.643 0.696 3.081
H 2.133 3.756 -0.125
H -2.103 -3.140 0.376
C 4.378 0.387 0.592
C 3.865 1.628 0.248
C 2.620 -0.674 -0.661
H -1.726 0.116 -2.632
H 5.262 0.319 1.210
C -0.934 0.256 2.381
H -2.479 0.218 0.825
H -3.350 -3.519 1.558
O 0.981 3.079 -1.620
H -0.133 2.221 -3.026
H -0.293 1.051 2.000
H -0.406 1.455 -0.182
O -2.686 1.357 -1.362
S -0.583 -0.952 -0.072
H 0.767 -0.122 -2.532
C -0.437 0.653 -0.918
S 2.010 2.059 -3.933
H 0.851 -0.971 2.570
C -0.104 -0.826 3.071
C 0.828 2.032 -2.548
H -3.555 -1.395 -0.631
H 4.358 2.530 0.587
C -3.974 -2.187 -0.013
C -1.713 0.734 -1.714
H 2.140 -1.572 -1.027
Cl -3.730 -1.058 2.937
H -4.826 -1.775 0.529
H 4.162 -1.742 0.373
S -1.053 -2.379 2.932
C 0.818 0.693 -1.804
C 2.082 0.572 -0.988
SMILES: O=C[C@@H](S[C@@H]1CCS[C@]1(Cl)CCO)[C@@H]1c2ccccc2CO[C@H]1S